Computed reaction thermochemistry (isolated molecules, 298.15 K, machine-learned potential, ±4 kJ/mol):

reaction: heat of reaction (kJ/mol), Gibbs energy of reaction (kJ/mol), log10 K
- N#Cc1ccc(C(=O)O)nc1 + CN (methylamine) -> CNC(=O)c1ccc(C#N)cn1 + O (water): -46, -44, 7.8
- N#Cc1ccc(C(=O)O)nc1 + ClCl (chlorine) -> N#Cc1cnc(C(=O)O)cc1Cl + Cl (hydrogen chloride): -112, -109, 19.2
- N#Cc1ccc(C(=O)O)nc1 + O[N+](=O)[O-] (nitric acid) -> N#Cc1cnc(C(=O)O)c([N+](=O)[O-])c1 + O (water): -69, -63, 11.1
- N#Cc1ccc(C(=O)O)nc1 + C (methane) -> C#N (hydrogen cyanide) + Cc1ccc(C(=O)O)nc1: 20, 16, -2.7
- N#Cc1ccc(C(=O)O)nc1 + O[N+](=O)[O-] (nitric acid) -> N#Cc1cnc(C(=O)O)cc1[N+](=O)[O-] + O (water): -81, -76, 13.3
- N#Cc1ccc(C(=O)O)nc1 -> N#Cc1cccnc1 (3-cyanopyridine) + O=C=O (carbon dioxide): -20, -66, 11.5
- N#Cc1ccc(C(=O)O)nc1 + ClCl (chlorine) -> N#Cc1ccc(C(=O)O)nc1Cl + Cl (hydrogen chloride): -116, -114, 20.0
- N#Cc1ccc(C(=O)O)nc1 + CO (methanol) -> COC(=O)c1ccc(C#N)cn1 + O (water): -12, -8, 1.4
- CC(=O)OCC=CC(=O)Cc1ccccc1 + NO (hydroxylamine) -> CC(=O)OCC=CC(Cc1ccccc1)=NO + O (water): -50, -42, 7.3
- CC(=O)OCC=CC(=O)Cc1ccccc1 + ClCl (chlorine) -> CC(=O)OC(Cl)C=CC(=O)Cc1ccccc1 + Cl (hydrogen chloride): -118, -112, 19.6
- CC(=O)OCC=CC(=O)Cc1ccccc1 + Br (hydrogen bromide) -> CC(=O)OCC(Br)CC(=O)Cc1ccccc1: -79, -28, 4.8
- CC(=O)OCC=CC(=O)Cc1ccccc1 + ClCl (chlorine) -> CC(=O)OCC=CC(=O)Cc1ccc(Cl)cc1 + Cl (hydrogen chloride): -120, -117, 20.5
- CC(=O)OCC=CC(=O)Cc1ccccc1 + Br (hydrogen bromide) -> CC(=O)OCCC(Br)C(=O)Cc1ccccc1: -67, -16, 2.7
- CC(=O)OCC=CC(=O)Cc1ccccc1 + O (water) -> CC(=O)OCCC(O)C(=O)Cc1ccccc1: -54, -2, 0.3
- CC(=O)OCC=CC(=O)Cc1ccccc1 + O[N+](=O)[O-] (nitric acid) -> CC(=O)OCC=CC(=O)Cc1ccc([N+](=O)[O-])cc1 + O (water): -123, -117, 20.5
- CC(=O)OCC=CC(=O)Cc1ccccc1 + O (water) -> CC(=O)OCC(O)CC(=O)Cc1ccccc1: -58, -3, 0.6